Heats of reaction, computed (isolated molecules, 298.15 K, ±0.03 eV)

reaction: reaction enthalpy (eV), ΔG (eV)
- CC(C)(C)CSC[N+](=O)[O-] + C ⇌ CC(C)(C)C + CSC[N+](=O)[O-]: 0.128, 0.068
- CC(C)(C)CSC[N+](=O)[O-] + ClCl ⇌ CC(C)(C)CSC(Cl)[N+](=O)[O-] + Cl: -1.026, -1.004
- CC(C)(C)CSC[N+](=O)[O-] + OO ⇌ CC(C)(C)CS(=O)C[N+](=O)[O-] + O: -2.038, -1.989
- CC(C)(C)CSC[N+](=O)[O-] + C ⇌ CC + CC(C)CSC[N+](=O)[O-]: 0.208, 0.140
- CC(C)CSCBr + OO ⇌ CC(C)CS(=O)CBr + O: -2.134, -2.081
- CC(C)CSCBr + N ⇌ CC(C)CSCN + Br: 0.151, 0.163
- CC(C)CSCBr + ClCl ⇌ CC(C)(Cl)CSCBr + Cl: -1.404, -1.354
- CC(C)CSCBr + ClCl ⇌ CC(C)C(Cl)SCBr + Cl: -1.285, -1.254
- CC(C)CSCC(=O)O + ClCl ⇌ CC(CCl)CSCC(=O)O + Cl: -1.261, -1.220
- CC(C)CSCC(=O)O + CO ⇌ COC(=O)CSCC(C)C + O: -0.228, -0.170
- CC(C)CSCC(=O)O + OO ⇌ CC(C)CS(=O)CC(=O)O + O: -2.331, -2.250
- CC(C)CSCC(=O)O + ClCl ⇌ CC(C)C(Cl)SCC(=O)O + Cl: -1.284, -1.251
- CC(C)CSCCO + ClCl ⇌ CC(C)CSC(Cl)CO + Cl: -1.285, -1.239
- CC(C)CSCCO ⇌ C=CSCC(C)C + O: 0.377, -0.122
- CC(C)CSCCO + OO ⇌ CC(C)CS(=O)CCO + O: -2.315, -2.233
- CC(C)CSCCO ⇌ CC(C)CSCC=O + [H][H]: 0.755, 0.372
- CC(C)CSCCc1ccccc1 + O[N+](=O)[O-] ⇌ CC(C)CSCCc1ccc([N+](=O)[O-])cc1 + O: -1.338, -1.261
- CC(C)CSCCc1ccccc1 + OO ⇌ CC(C)CS(=O)CCc1ccccc1 + O: -2.273, -2.229
- CC(C)CSCCc1ccccc1 + ClCl ⇌ CC(C)CSCCc1ccc(Cl)cc1 + Cl: -1.271, -1.249
- CC(C)CSCCc1ccccc1 + ClCl ⇌ CC(C)(Cl)CSCCc1ccccc1 + Cl: -1.438, -1.386
- CC(C)CSCCl + ClCl ⇌ CC(CCl)CSCCl + Cl: -1.252, -1.216
- CC(C)CSCCl + O ⇌ CC(C)CSCO + Cl: 0.152, 0.168
- CC(C)CSCCl + C ⇌ CC + CCCSCCl: 0.195, 0.135
- CC(C)CSCCl + ClCl ⇌ CC(C)CSC(Cl)Cl + Cl: -1.059, -1.039
- CC(C)CSCF + OO ⇌ CC(C)CS(=O)CF + O: -2.052, -2.005
- CC(C)CSCF + ClCl ⇌ CC(CCl)CSCF + Cl: -1.235, -1.207
- CC(C)CSCF + C ⇌ CC(C)C + CSCF: 0.154, 0.081
- CC(C)CSCF + C ⇌ CCC + CCSCF: 0.211, 0.120
- CC(C)CSCN + OO ⇌ CC(C)CS(=O)CN + O: -2.258, -2.197
- CC(C)CSCN + C ⇌ CC + CCCSCN: 0.198, 0.141
- CC(C)CSCN + ClCl ⇌ CC(C)(Cl)CSCN + Cl: -1.438, -1.389
- CC(C)CSCN + ClCl ⇌ CC(C)C(Cl)SCN + Cl: -1.303, -1.263
- CC(C)CSCN(C)C + ClCl ⇌ CN(C)CSCC(C)(C)Cl + Cl: -1.458, -1.408
- CC(C)CSCN(C)C + OO ⇌ CC(C)CS(=O)CN(C)C + O: -2.199, -2.152
- CC(C)CSCN(C)C + C ⇌ CC + CCCSCN(C)C: 0.200, 0.146
- CC(C)CSCN(C)C + ClCl ⇌ CC(C)C(Cl)SCN(C)C + Cl: -1.331, -1.300
- CC(C)CSCO + C ⇌ CCC + CCSCO: 0.207, 0.120
- CC(C)CSCO + OO ⇌ CC(C)CS(=O)CO + O: -2.275, -2.198
- CC(C)CSCO + ClCl ⇌ CC(C)(Cl)CSCO + Cl: -1.424, -1.374
- CC(C)CSCO ⇌ CC(C)CSC=O + [H][H]: 0.437, 0.074
- CC(C)CSCS(C)(=O)=O + ClCl ⇌ CC(C)(Cl)CSCS(C)(=O)=O + Cl: -1.442, -1.381
- CC(C)CSCS(C)(=O)=O + OO ⇌ CC(C)CS(=O)CS(C)(=O)=O + O: -2.119, -2.058
- CC(C)CSCS(C)(=O)=O + C ⇌ CC(C)C + CSCS(C)(=O)=O: 0.133, 0.059
- CC(C)CSCS(C)(=O)=O + ClCl ⇌ CC(C)CSCS(=O)(=O)CCl + Cl: -1.013, -0.974
- CC(C)CSC[N+](=O)[O-] + C ⇌ CC(C)C + CSC[N+](=O)[O-]: 0.159, 0.076
- CC(C)CSC[N+](=O)[O-] + C ⇌ CCC + CCSC[N+](=O)[O-]: 0.204, 0.112
- CC(C)CSC[N+](=O)[O-] + OO ⇌ CC(C)CS(=O)C[N+](=O)[O-] + O: -2.032, -1.976
- CC(C)CSC[N+](=O)[O-] + 3 [H][H] ⇌ CC(C)CSCN + 2 O: -4.597, -4.465